# Calculated reaction energies (isolated molecules, 298.15 K, ±0.7 kcal/mol)

reaction: type; ΔH (kcal/mol); ΔG (kcal/mol); log10 K
CSc1cocc1CO + O[N+](=O)[O-] = CSc1c(CO)coc1[N+](=O)[O-] + O: nitration of the aromatic ring with nitric acid; -23.8; -22.0; 16.1
CSc1cocc1CO + OO = CS(=O)c1cocc1CO + O: oxidation of the sulfur atom with hydrogen peroxide; -52.7; -50.0; 36.7
CSc1cocc1CO = CSc1cocc1C=O + [H][H]: loss of hydrogen from the alcohol; 15.9; 7.6; -5.6
CSc1cocc1CO + C = CO + CSc1cocc1C: exchange of groups with methane; 5.3; 3.1; -2.3
CC(C)c1coc([N+](=O)[O-])n1 + 3 [H][H] = CC(C)c1coc(N)n1 + 2 O: reduction of the nitro group with hydrogen; -124.9; -121.4; 89.0
CC(C)c1coc([N+](=O)[O-])n1 + ClCl = CC(C)c1nc([N+](=O)[O-])oc1Cl + Cl: chlorination of the aromatic ring; -25.1; -24.6; 18.0
CC(C)c1coc([N+](=O)[O-])n1 + O[N+](=O)[O-] = CC(C)c1nc([N+](=O)[O-])oc1[N+](=O)[O-] + O: nitration of the aromatic ring with nitric acid; -19.9; -18.4; 13.5
CC(C)c1coc([N+](=O)[O-])n1 + ClCl = CC(CCl)c1coc([N+](=O)[O-])n1 + Cl: chlorination of a saturated carbon; -28.4; -27.6; 20.3
O=S(=O)(CC(F)(F)F)NCO + ClCl = O=S(=O)(NCO)C(Cl)C(F)(F)F + Cl: chlorination of a saturated carbon; -19.7; -19.2; 14.1
O=S(=O)(CC(F)(F)F)NCO = O=CNS(=O)(=O)CC(F)(F)F + [H][H]: loss of hydrogen from the alcohol; 12.0; 3.1; -2.3
O=S(=O)(CC(F)(F)F)NCO + C = CC(F)(F)F + CS(=O)(=O)NCO: exchange of groups with methane; -6.4; -8.3; 6.1
O=S(=O)(CC(F)(F)F)NCO + C = CCS(=O)(=O)NCO + FC(F)F: exchange of groups with methane; 0.6; -1.5; 1.1
COC(=O)c1c(Br)n[nH]c1C=O + Cl = COC(=O)c1c(Cl)n[nH]c1C=O + Br: exchange of bromine for chlorine; 0.8; 0.8; -0.6
COC(=O)c1c(Br)n[nH]c1C=O + O = COC(=O)c1c(Br)n[nH]c1C(O)O: hydration of the carbonyl group; -7.9; 3.7; -2.7
COC(=O)c1c(Br)n[nH]c1C=O + OO = COC(=O)c1c(Br)n[nH]c1C(=O)O + O: oxidation of the C(=O)-H group with hydrogen peroxide; -89.8; -87.5; 64.1
COC(=O)c1c(Br)n[nH]c1C=O + C = COC=O + Cc1c(Br)n[nH]c1C=O: exchange of groups with methane; 6.5; 3.7; -2.7
CCB(C)C + ClCl = CB(C)CCCl + Cl: chlorination of a saturated carbon; -29.8; -29.0; 21.2
CCB(C)C + ClCl = CB(C)C(C)Cl + Cl: chlorination of a saturated carbon; -30.2; -29.0; 21.3
CC(=O)OCC=CC(=O)CCl + ClCl = CC(=O)OC(Cl)C=CC(=O)CCl + Cl: chlorination of a saturated carbon; -28.7; -27.8; 20.3
CC(=O)OCC=CC(=O)CCl + O = CC(=O)OCC(O)CC(=O)CCl: addition of water to the C=C bond; -12.8; 0.8; -0.6
CC(=O)OCC=CC(=O)CCl + [H][H] = CC(=O)OCC=CC(O)CCl: hydrogenation of the C=O bond; -15.9; -7.0; 5.1
CC(=O)OCC=CC(=O)CCl + C=CC=C = CC(=O)OCC1CC=CCC1C(=O)CCl: Diels-Alder reaction with 1,3-butadiene; -40.0; -24.0; 17.6
COP(C)(=O)OCc1ccncc1 + ClCl = COP(=O)(CCl)OCc1ccncc1 + Cl: chlorination of a saturated carbon; -21.8; -21.5; 15.8
COP(C)(=O)OCc1ccncc1 + ClCl = CP(=O)(OCCl)OCc1ccncc1 + Cl: chlorination of a saturated carbon; -29.5; -28.6; 21.0
COP(C)(=O)OCc1ccncc1 + ClCl = COP(C)(=O)OCc1ccnc(Cl)c1 + Cl: chlorination of the aromatic ring; -30.6; -30.0; 22.0
COP(C)(=O)OCc1ccncc1 + ClCl = COP(C)(=O)OCc1ccncc1Cl + Cl: chlorination of the aromatic ring; -28.6; -27.8; 20.4
CSCC(N)(O)c1ccc(C#N)cc1 + ClCl = CSCC(N)(O)c1ccc(C#N)c(Cl)c1 + Cl: chlorination of the aromatic ring; -27.4; -26.6; 19.5
CSCC(N)(O)c1ccc(C#N)cc1 + C = CSCC(N)O + Cc1ccc(C#N)cc1: exchange of groups with methane; 5.9; 1.9; -1.4
CSCC(N)(O)c1ccc(C#N)cc1 + ClCl = CSC(Cl)C(N)(O)c1ccc(C#N)cc1 + Cl: chlorination of a saturated carbon; -26.0; -25.4; 18.6
CSCC(N)(O)c1ccc(C#N)cc1 + O[N+](=O)[O-] = CSCC(N)(O)c1ccc(C#N)c([N+](=O)[O-])c1 + O: nitration of the aromatic ring with nitric acid; -23.7; -22.0; 16.1
C#CCCC(=N)C#CC + [H][H] = C#CCCC(=N)C=CC: hydrogenation of the C#C bond to C=C; -41.9; -31.8; 23.3
C#CCCC(=N)C#CC + C = C#CCCC + CC#CC=N: exchange of groups with methane; 7.9; 6.1; -4.5
C#CCCC(=N)C#CC + ClCl = C#CCC(Cl)C(=N)C#CC + Cl: chlorination of a saturated carbon; -28.4; -27.4; 20.1
C#CCCC(=N)C#CC + ClCl = C#CCCC(=N)C#CCCl + Cl: chlorination of a saturated carbon; -23.1; -22.1; 16.2
CSC(N)C(=O)NCC(=O)O + O = CSC(N)C(=O)O + NCC(=O)O: hydrolysis of the C(=O)-N bond; 6.2; 3.3; -2.4
CSC(N)C(=O)NCC(=O)O = CNC(=O)C(N)SC + O=C=O: loss of carbon dioxide; -7.6; -19.8; 14.5
CSC(N)C(=O)NCC(=O)O + C = CC(=O)O + CNC(=O)C(N)SC: exchange of groups with methane; 1.5; -2.7; 2.0
CSC(N)C(=O)NCC(=O)O + C = CCNC(=O)C(N)SC + O=CO: exchange of groups with methane; 7.1; 4.0; -2.9
COc1ccc(CN)cc1 + O[N+](=O)[O-] = COc1ccc(CN)cc1[N+](=O)[O-] + O: nitration of the aromatic ring with nitric acid; -25.3; -24.1; 17.6
COc1ccc(CN)cc1 + ClCl = COc1ccc(CN)c(Cl)c1 + Cl: chlorination of the aromatic ring; -30.4; -29.6; 21.7
COc1ccc(CN)cc1 + ClCl = COc1ccc(C(N)Cl)cc1 + Cl: chlorination of a saturated carbon; -34.6; -33.6; 24.6
COc1ccc(CN)cc1 + ClCl = COc1ccc(CN)cc1Cl + Cl: chlorination of the aromatic ring; -27.9; -27.3; 20.0